Bond dissociation enthalpies of Cc1ccc(COC(=N)CC(C)C)cc1, computed (gas phase, 298.15 K, from a machine-learned potential, ±0.6 kcal/mol)

bond	radicals formed	bond dissociation enthalpy (kcal/mol)
C-H	Cc1c[c]c(COC(=N)CC(C)C)cc1 + hydrogen atom ([H])	112.6
C-H	Cc1[c]cc(COC(=N)CC(C)C)cc1 + hydrogen atom ([H])	112.5
C-C	methyl radical ([CH3]) + CC(C)CC(=N)OCc1cc[c]cc1	103.2
C-C	Cc1cc[c]cc1 + [CH2]OC(=N)CC(C)C	102.5
C-H	[CH2]C(C)CC(=N)OCc1ccc(C)cc1 + hydrogen atom ([H])	101.8
C-O	Cc1ccc(C[O])cc1 + CC(C)C[C]=N	98.8
C-H	C[C](C)CC(=N)OCc1ccc(C)cc1 + hydrogen atom ([H])	97.8
N-H	Cc1ccc(COC(=[N])CC(C)C)cc1 + hydrogen atom ([H])	97.7
C-H	Cc1ccc(COC(=N)[CH]C(C)C)cc1 + hydrogen atom ([H])	97.2
C-C	Cc1ccc(CO[C]=N)cc1 + [CH2]C(C)C	95.3
C-C	C[CH]CC(=N)OCc1ccc(C)cc1 + methyl radical ([CH3])	89.3
C-H	[CH2]c1ccc(COC(=N)CC(C)C)cc1 + hydrogen atom ([H])	89.3
C-H	Cc1ccc([CH]OC(=N)CC(C)C)cc1 + hydrogen atom ([H])	86.3
C-C	[CH2]C(=N)OCc1ccc(C)cc1 + isopropyl radical (C[CH]C)	83.3
C-O	[CH2]c1ccc(C)cc1 + CC(C)CC(=N)[O]	68.1